Calculated deprotonation enthalpies (gas phase, 298.15 K, machine-learned potential, ±0.02 eV)

**NC1CCC(=O)C(S)C1**

ion formed	atom	deprotonation enthalpy (eV)
NC1CCC(=O)C([S-])C1	S	14.788
NC1CCC(=O)[C-](S)C1	C	15.344
NC1C[CH-]C(=O)C(S)C1	C	15.469

**NC1CCC(=O)C(c2ccccc2)C1**

ion formed	atom	deprotonation enthalpy (eV)
NC1CCC(=O)[C-](c2ccccc2)C1	C	15.150
NC1C[CH-]C(=O)C(c2ccccc2)C1	C	15.679
[NH-]C1CCC(=O)C(c2ccccc2)C1	N	16.535

**NC1CCC(=O)CC1**

ion formed	atom	deprotonation enthalpy (eV)
NC1C[CH-]C(=O)CC1	C	15.896
[NH-]C1CCC(=O)CC1	N	16.672

**NC1CCCCC1=O**

ion formed	atom	deprotonation enthalpy (eV)
NC1CCC[CH-]C1=O	C	15.805
N[C-]1CCCCC1=O	C	15.838
[NH-]C1CCCCC1=O	N	16.735

**NCC1CC(C(=O)O)CCC1=O**

ion formed	atom	deprotonation enthalpy (eV)
NCC1CC(C(=O)[O-])CCC1=O	O	14.503
NCC1C[C-](C(=O)O)CCC1=O	C	15.540
NCC1CC(C(=O)O)C[CH-]C1=O	C	15.580
NC[C-]1CC(C(=O)O)CCC1=O	C	15.587
[NH-]CC1CC(C(=O)O)CCC1=O	N	16.568

**NCC1CC(C(F)(F)F)CCC1=O**

ion formed	atom	deprotonation enthalpy (eV)
NCC1CC(C(F)(F)F)C[CH-]C1=O	C	15.425
NC[C-]1CC(C(F)(F)F)CCC1=O	C	15.474
[NH-]CC1CC(C(F)(F)F)CCC1=O	N	16.473

**NCC1CC(C(N)=O)CCC1=O**

ion formed	atom	deprotonation enthalpy (eV)
[NH-]C(=O)C1CCC(=O)C(CN)C1	N	15.090
NC[C-]1CC(C(N)=O)CCC1=O	C	15.497
NCC1CC(C(N)=O)C[CH-]C1=O	C	15.576
NCC1C[C-](C(N)=O)CCC1=O	C	15.722

**NCC1CC(C=O)CCC1=O**

ion formed	atom	deprotonation enthalpy (eV)
NCC1C[C-](C=O)CCC1=O	C	15.313
NC[C-]1CC(C=O)CCC1=O	C	15.515
NCC1CC(C=O)C[CH-]C1=O	C	15.554
[NH-]CC1CC(C=O)CCC1=O	N	16.440